## Deprotonation enthalpies, computed (gas phase, 298.15 K, ±2 kJ/mol)

### CN(C)c1ccccc1CN

ion formed: atom | deprotonation enthalpy (kJ/mol)
- CN(C)c1ccccc1C[NH-]: N | 1625.1

### CN(C)c1ccccc1CO

- CN(C)c1ccccc1C[O-]: O | 1551.1

### CN(C)c1ccccc1N

- CN(C)c1ccccc1[NH-]: N | 1542.6

### CN(C)c1ccccc1O

- CN(C)c1ccccc1[O-]: O | 1466.5

### CN(C)c1ccccc1S

- CN(C)c1ccccc1[S-]: S | 1431.5

### COC(=O)c1ccccc1C(N)=O

- COC(=O)c1ccccc1C([NH-])=O: N | 1463.3